Isomers (calculated, isolated molecules, 298.15 K)

**C5H9NO2 (±0.8 kJ/mol)**

{"isomer": "CN(C)/C=C/C(=O)O", "relative_enthalpy_kj_per_mol": 0.0}
{"isomer": "CN(C)/C=C\\C(=O)O", "relative_enthalpy_kj_per_mol": 26.1}

**C13H22O2 (±1 kJ/mol)**

{"isomer": "OC[C@H]1CCC[C@H]2[C@H]1CC[C@@H]1CCO[C@@H]12", "relative_enthalpy_kj_per_mol": 0.0}
{"isomer": "OC[C@H]1CCC[C@H]2[C@@H]1CC[C@H]1CCO[C@H]12", "relative_enthalpy_kj_per_mol": 11.4}
{"isomer": "OC[C@H]1CCC[C@H]2[C@@H]1CC[C@H]1CCO[C@@H]12", "relative_enthalpy_kj_per_mol": 23.6}
{"isomer": "OC[C@H]1CCC[C@H]2[C@H]1CC[C@@H]1CCO[C@H]12", "relative_enthalpy_kj_per_mol": 45.3}

**C12H14F3NO2 (±3 kJ/mol)**

{"isomer": "CC(=O)O[C@H](CCN)c1ccc(C(F)(F)F)cc1", "relative_enthalpy_kj_per_mol": 0.0}
{"isomer": "Cc1ccc(CC(=O)N(C)COC(F)(F)F)cc1", "relative_enthalpy_kj_per_mol": 12.9}
{"isomer": "COCCC(=O)NCc1ccc(C(F)(F)F)cc1", "relative_enthalpy_kj_per_mol": 41.8}
{"isomer": "NC[C@H](O)CC(=O)Cc1ccc(C(F)(F)F)cc1", "relative_enthalpy_kj_per_mol": 42.4}
{"isomer": "NCCC(=O)C[C@H](O)c1ccc(C(F)(F)F)cc1", "relative_enthalpy_kj_per_mol": 48.9}
{"isomer": "COc1ccc(CC(=O)N(C)CC(F)(F)F)cc1", "relative_enthalpy_kj_per_mol": 61.3}